Reaction enthalpies from bond strengths (computed, gas phase, 298.15 K, bond dissociation enthalpies in kJ/mol, machine-learned potential, ±2 kJ/mol)

C#CCOC(=O)C(N)NC(C)=O + hydrogen chloride, Cl -> acetyl chloride, CC(=O)Cl + C#CCOC(=O)C(N)N: ΔH 53.5 kJ/mol
  broken: C-N in C#CCOC(=O)C(N)NC(C)=O 404.1, Cl-H in hydrogen chloride, Cl 431.1
  formed: C-Cl in acetyl chloride, CC(=O)Cl 352.4, N-H in C#CCOC(=O)C(N)N 429.3

C=Cc1ccnc([N+](=O)[O-])c1 + hydrogen peroxide, OO -> C=C(O)c1ccnc([N+](=O)[O-])c1 + water, O: ΔH -286.1 kJ/mol
  broken: C-H in C=Cc1ccnc([N+](=O)[O-])c1 435.2, O-O in hydrogen peroxide, OO 209.5
  formed: C-O in C=C(O)c1ccnc([N+](=O)[O-])c1 434.4, H-O in water, O 496.4

CCC1CCN=N1 + hydrogen chloride, Cl -> ClCC1CCN=N1 + methane, C: ΔH 15.6 kJ/mol
  broken: C-C in CCC1CCN=N1 376.7, Cl-H in hydrogen chloride, Cl 431.1
  formed: C-Cl in ClCC1CCN=N1 354.2, C-H in methane, C 438.0

CC(C)C(C#N)Cc1ccccc1 + chlorine, ClCl -> hydrogen chloride, Cl + CC(CCl)C(C#N)Cc1ccccc1: ΔH -119.9 kJ/mol
  broken: H-C in CC(C)C(C#N)Cc1ccccc1 425.9, Cl-Cl in chlorine, ClCl 242.0
  formed: H-Cl in hydrogen chloride, Cl 431.1, C-Cl in CC(CCl)C(C#N)Cc1ccccc1 356.7